# Enthalpies of isomers, computed (gas phase, 298.15 K)

## C12H20O2 (±3 kJ/mol)

isomer,enthalpy above the lowest of these (kJ/mol)
O=C(O)C[C@H]1CC[C@H](C2CCC2)CC1,0
COC(=O)[C@H]1CC[C@H](C2CCC2)CC1,46
C=C[C@@H](OC(=O)CC1CC1)C(C)(C)C,118

## C3H4O2 (±0.6 kJ/mol)

isomer,enthalpy above the lowest of these (kJ/mol)
C=C/C=[O+]\[O-],0
C=C/C=[O+]/[O-],3

## C17H34Si (±1.2 kJ/mol)

isomer,enthalpy above the lowest of these (kJ/mol)
CC(C)(C)[C@@]12CCCC[C@@H]1CCC[C@@H]2[Si](C)(C)C,0
CC(C)(C)[C@@]12CCCC[C@@H]1CCC[C@H]2[Si](C)(C)C,3
CC(C)(C)[C@@]12CCCC[C@H]1CCC[C@H]2[Si](C)(C)C,6
CC(C)(C)[C@@]12CCCC[C@H]1CCC[C@@H]2[Si](C)(C)C,18